Reaction enthalpies from bond strengths (computed, isolated molecules, 298.15 K, bond dissociation enthalpies in kJ/mol, machine-learned potential, ±2 kJ/mol)

CC(=O)NCOC(=O)C(N)CN + Cl → CCl + NCC(N)C(=O)OCNC=O: ΔH 58 kJ/mol
  broken: C-C in CC(=O)NCOC(=O)C(N)CN 373, Cl-H in Cl 431
  formed: C-Cl in CCl 350, C-H in NCC(N)C(=O)OCNC=O 396

NCc1ccc2nc(S)[nH]c2c1 + O → OCc1ccc2nc(S)[nH]c2c1 + N: ΔH 13 kJ/mol
  broken: C-N in NCc1ccc2nc(S)[nH]c2c1 305, O-H in O 496
  formed: C-O in OCc1ccc2nc(S)[nH]c2c1 339, N-H in N 449

CC(C)(C)c1cccc(N)n1 + CCl → CC + CC(C)(Cl)c1cccc(N)n1: ΔH -14 kJ/mol
  broken: C-C in CC(C)(C)c1cccc(N)n1 318, C-Cl in CCl 350
  formed: C-C in CC 377, C-Cl in CC(C)(Cl)c1cccc(N)n1 305

CC(O)CN[N+](=O)[O-] + Cl → CC(Cl)CN[N+](=O)[O-] + O: ΔH -17 kJ/mol
  broken: C-O in CC(O)CN[N+](=O)[O-] 409, Cl-H in Cl 431
  formed: C-Cl in CC(Cl)CN[N+](=O)[O-] 361, O-H in O 496

O=C(O)C(O)C(=O)OCO + N → NCO + O=C(O)C(O)C(=O)O: ΔH -4 kJ/mol
  broken: C-O in O=C(O)C(O)C(=O)OCO 396, N-H in N 449
  formed: C-N in NCO 369, O-H in O=C(O)C(O)C(=O)O 480